## Conformers, calculated (gas phase, atoms numbered as in the SMILES, hydrogens last, from a machine-learned potential, ±0.4 kJ/mol)

### CP(C)c1c(NS(=O)(=O)c2ccc(S)nc2)ccn1CCO

conformer: shape, energy above the lowest (kJ/mol)
- 1: C1-P2-C4-C5 44°; C4-C5-N6-S7 120°; C5-N6-S7-O8 -173°; N6-S7-C10-C11 76°; C12-C13-S14-H32 178°, 0.00
- 2: C1-P2-C4-C5 -133°; C4-C5-N6-S7 -115°; C5-N6-S7-O8 -58°; N6-S7-C10-C11 -88°; C12-C13-S14-H32 -179°, 0.62
- 3: C1-P2-C4-C5 -134°; C4-C5-N6-S7 108°; C5-N6-S7-O8 59°; N6-S7-C10-C11 -95°; C12-C13-S14-H32 -178°, 1.00
- 4: C1-P2-C4-C5 48°; C4-C5-N6-S7 113°; C5-N6-S7-O8 -170°; N6-S7-C10-C11 69°; C12-C13-S14-H32 180°, 1.64
- 5: C1-P2-C4-C5 -53°; C4-C5-N6-S7 -119°; C5-N6-S7-O8 172°; N6-S7-C10-C11 -74°; C12-C13-S14-H32 -179°, 5.14

### CP(C)c1c(O)ccc(B(O)O)c1S(C)(=O)=O

- 1: C1-P2-C4-C5 73°; C4-C5-O6-H24 -179°; C8-C9-B10-O11 100°; C9-B10-O11-H27 -177°; C9-B10-O12-H28 -20°, 0.00
- 2: C1-P2-C4-C5 -72°; C4-C5-O6-H24 179°; C8-C9-B10-O11 61°; C9-B10-O11-H27 -176°; C9-B10-O12-H28 -180°, 12.93

### CP(C)c1c(OC(F)(F)F)cc(Cc2nnc[nH]2)c2ncsc12

- 1: C1-P2-C4-C5 -54°; C4-C5-O6-C7 -130°; C5-O6-C7-F8 43°; C11-C12-C13-C14 108°; C12-C13-C14-N15 -112°; hydrogen bond N18-H···N20 2.15 Å, 0.00
- 2: C1-P2-C4-C5 53°; C4-C5-O6-C7 127°; C5-O6-C7-F8 -164°; C11-C12-C13-C14 109°; C12-C13-C14-N15 -114°; hydrogen bond N18-H···N20 2.14 Å, 0.16
- 3: C1-P2-C4-C5 53°; C4-C5-O6-C7 -177°; C5-O6-C7-F8 -63°; C11-C12-C13-C14 -109°; C12-C13-C14-N15 113°; hydrogen bond N18-H···N20 2.14 Å, 1.10

### CP(C)c1c(OC(F)(F)F)nc(O)c2cncnc12

- 1: C1-P2-C4-C5 -129°; C4-C5-O6-C7 180°; C5-O6-C7-F8 -180°; N11-C12-O13-H26 0°, 0.00
- 2: C1-P2-C4-C5 -21°; C4-C5-O6-C7 170°; C5-O6-C7-F8 -174°; N11-C12-O13-H26 0°, 1.91